Conformers of C=C[C@]12CCCC[C@H]1CC[C@@H](OC(=O)c1cnsc1)C2 (computed, gas phase, atoms numbered as in the SMILES, hydrogens last, from a machine-learned potential, ±0.4 kJ/mol)

conformer	shape	ΔE (kJ/mol)
1	C1-C2-C3-C4 -21°; C10-C11-O12-C13 -81°; C11-O12-C13-O14 1°; O12-C13-C15-C16 2°; C2 on C3 axial; C20 on C3 equatorial; C9 on C8 axial; C2 on C3 equatorial; C4 on C3 axial; C7 on C8 equatorial; O12 on C11 axial	0.0
2	C1-C2-C3-C4 -113°; C10-C11-O12-C13 -83°; C11-O12-C13-O14 0°; O12-C13-C15-C16 0°	18.3
3	C1-C2-C3-C4 -113°; C10-C11-O12-C13 -81°; C11-O12-C13-O14 0°; O12-C13-C15-C16 -178°	18.5
4	C1-C2-C3-C4 4°; C10-C11-O12-C13 -81°; C11-O12-C13-O14 -1°; O12-C13-C15-C16 -178°	21.9
5	C1-C2-C3-C4 -124°; C10-C11-O12-C13 -77°; C11-O12-C13-O14 -1°; O12-C13-C15-C16 -1°	22.4